## Computed heats of reaction (gas phase, 298.15 K, ±0.03 eV)

reaction: ΔH (eV)
C#Cc1cc(CN)c(O)o1 + C (methane) -> C#C (acetylene) + Cc1cc(CN)c(O)o1: 0.277
C#Cc1cc(CN)c(O)o1 + O[N+](=O)[O-] (nitric acid) -> C#Cc1oc(O)c(CN)c1[N+](=O)[O-] + O (water): -1.170
C#Cc1cc(CN)c(O)o1 + [H][H] (hydrogen) -> C=Cc1cc(CN)c(O)o1: -1.914
C#Cc1cc(CN)c(O)o1 + ClCl (chlorine) -> C#Cc1cc(C(N)Cl)c(O)o1 + Cl (hydrogen chloride): -1.446
C#Cc1cc(CN)c(O)o1 + ClCl (chlorine) -> C#Cc1oc(O)c(CN)c1Cl + Cl (hydrogen chloride): -1.188
C#Cc1cc(CO)c(C(=O)OC)o1 + C (methane) -> C#Cc1cc(C)c(C(=O)OC)o1 + CO (methanol): 0.268
C#Cc1cc(CO)c(C(=O)OC)o1 -> C#Cc1cc(C=O)c(C(=O)OC)o1 + [H][H] (hydrogen): 0.792
C#Cc1cc(CO)c(C(=O)OC)o1 + [H][H] (hydrogen) -> C=Cc1cc(CO)c(C(=O)OC)o1: -1.954
C#Cc1cc(CO)c(C(=O)OC)o1 + ClCl (chlorine) -> C#Cc1oc(C(=O)OC)c(CO)c1Cl + Cl (hydrogen chloride): -1.127
C#Cc1cc(CO)c(C(=O)OC)o1 + ClCl (chlorine) -> C#Cc1cc(C(O)Cl)c(C(=O)OC)o1 + Cl (hydrogen chloride): -1.420
C#Cc1cc(CO)c(C(=O)OC)o1 + O[N+](=O)[O-] (nitric acid) -> C#Cc1oc(C(=O)OC)c(CO)c1[N+](=O)[O-] + O (water): -0.974
C#Cc1cc(CO)c(C(=O)OC)o1 + O (water) -> C#Cc1cc(CO)c(C(=O)O)o1 + CO (methanol): 0.231
C#Cc1cc(CO)c(C(=O)OC)o1 + C (methane) -> C#Cc1cc(CO)c(C)o1 + COC=O (methyl formate): 0.367